Bond strengths of C=NC(=O)CC(=C)C, calculated (isolated molecules, 298.15 K, ±1.9 kJ/mol):

bond  radicals formed            bond dissociation enthalpy (kJ/mol)
C-C   C=N[C]=O + [CH2]C(=C)C     237.9
C-N   C=[N] + C=C(C)C[C]=O       307.4
C-H   C=NC(=O)[CH]C(=C)C + [H]   345.6
C-H   [CH2]C(=C)CC(=O)N=C + [H]  370.9
C-C   [CH2]C(=O)N=C + C=[C]C     389.2
C-H   [CH]=NC(=O)CC(=C)C + [H]   410.5
C-C   C=[C]CC(=O)N=C + [CH3]     421.8
C-H   [CH]=C(C)CC(=O)N=C + [H]   469.7